Calculated forces (±0.009 eV/Å), one bond to hydrogen stretched or pressed. Atoms in the order of the SMILES, hydrogens last

molecule,bond,relaxed length (Å),length (Å),"force on H, away from its neighbour (eV/Å)",energy above the relaxed shape (eV)
C=NOC(=O)CCCl,C7–H13,1.084,1.411,-4.580,1.013